# Geometry and vibrations, computed (isolated molecules, Å, at the energy minimum)

## CCO[C@H]1[C@H](C[C@@H](O)OCC)[C@H](NOC(N)=O)[C@]1(NN)C(F)F, C12H24F2N4O5

Frequencies (harmonic, cm-1): 27, 30, 32, 37, 48, 54, 60, 66, 76, 94, 105, 110, 127, 134, 169, 171, 207, 216, 220, 225, 247, 270, 278, 301, 308, 335, 357, 366, 373, 385, 408, 422, 433, 456, 488, 518, 540, 556, 571, 604, 655, 674, 696, 718, 763, 783, 792, 808, 826, 837, 858, 880, 880, 918, 931, 937, 954, 989, 1010, 1043, 1056, 1070, 1080, 1089, 1113, 1117, 1122, 1125, 1131, 1137, 1151, 1160, 1163, 1185, 1192, 1198, 1211, 1220, 1255, 1276, 1284, 1306, 1312, 1330, 1337, 1340, 1362, 1373, 1382, 1384, 1389, 1391, 1402, 1408, 1415, 1423, 1431, 1452, 1473, 1487, 1492, 1494, 1498, 1501, 1509, 1516, 1518, 1536, 1626, 1675, 1819, 3015, 3025, 3028, 3033, 3043, 3045, 3048, 3078, 3082, 3092, 3097, 3117, 3119, 3129, 3132, 3133, 3141, 3444, 3480, 3498, 3591, 3613, 3638, 3745
Zero-point energy: 10.704 eV
Entropy at 298.15 K (vibrations below 60 cm^-1 counted as 60): 719.7 J/(mol K)
Rotational constants (GHz): 0.343, 0.174, 0.134

47
C12H24F2N4O5
C 1.509 -1.533 2.168
H 2.948 3.424 0.775
H -0.752 -1.077 1.189
H -3.898 -1.678 -4.935
C -0.474 0.545 -0.236
H 0.633 -1.634 2.816
H -2.158 1.020 1.027
H -3.257 -2.921 -3.929
H 0.523 4.320 2.406
C -0.055 -1.488 -0.845
H -1.846 2.200 -0.253
C -1.372 1.539 0.476
H 2.506 -0.120 3.444
C -0.554 -2.912 -0.716
H 0.392 1.049 -0.661
C 0.015 -0.704 0.503
H 1.840 -1.132 -3.400
H 3.026 4.447 2.215
H 0.628 1.030 2.040
H 1.693 -2.498 1.694
H -0.921 -0.097 -2.363
C -1.047 -0.398 -1.325
H 1.914 -1.889 -1.089
H -1.287 3.073 1.994
O 0.303 3.169 0.704
O -2.883 -1.679 -1.975
C 2.458 3.660 1.718
F -0.592 -3.554 -1.917
H -1.535 -2.988 -0.255
H 1.186 -2.616 -3.125
C -0.602 2.409 1.459
C 2.712 -1.070 2.953
O -3.555 0.113 -3.193
H 3.569 -0.941 2.295
N -3.684 -2.017 -4.017
H 1.042 5.044 0.879
C -3.376 -1.075 -3.093
O 1.239 -0.548 1.169
C 1.039 4.124 1.463
H 2.966 -1.805 3.715
H -2.993 0.087 -1.162
N 1.198 -1.337 -1.546
O 0.034 1.668 2.466
H 2.465 2.773 2.347
N -2.423 -0.740 -0.989
F 0.337 -3.617 0.051
N 1.091 -1.625 -2.939

## CCO[C@H](O)CN(C(C)=O)[C@]1(C)CCC[C@@H](F)C1, C13H24FNO3

Frequencies (harmonic, cm-1): 32, 49, 61, 74, 104, 110, 125, 140, 147, 167, 174, 222, 232, 256, 261, 285, 301, 317, 330, 341, 385, 402, 416, 434, 448, 466, 488, 516, 543, 576, 598, 616, 650, 716, 741, 794, 822, 834, 865, 877, 888, 913, 926, 929, 973, 991, 995, 1009, 1021, 1038, 1061, 1073, 1094, 1112, 1117, 1139, 1142, 1157, 1165, 1190, 1192, 1215, 1234, 1269, 1288, 1295, 1306, 1314, 1341, 1362, 1372, 1375, 1379, 1384, 1396, 1398, 1403, 1408, 1409, 1420, 1425, 1442, 1448, 1474, 1480, 1489, 1492, 1494, 1505, 1509, 1509, 1513, 1520, 1527, 1538, 1715, 3008, 3016, 3023, 3030, 3041, 3047, 3052, 3053, 3054, 3063, 3077, 3090, 3098, 3118, 3121, 3123, 3128, 3131, 3133, 3147, 3163, 3170, 3184, 3767
Zero-point energy: 10.075 eV
Entropy at 298.15 K (vibrations below 60 cm^-1 counted as 60): 584.9 J/(mol K)
Rotational constants (GHz): 0.456, 0.395, 0.255

42
C13H24FNO3
H 0.235 -1.082 0.960
H 2.149 2.173 1.596
H 1.685 -1.157 -3.433
H 1.666 0.576 3.085
H -0.248 2.533 0.035
C 2.262 -0.218 -1.561
C 2.220 1.743 0.602
C 1.036 0.806 0.345
H -0.628 0.965 3.963
C -3.576 -1.623 0.490
H 3.409 -0.811 -3.215
H -2.273 -2.794 -0.770
H -2.947 -1.713 1.374
H -1.300 -0.012 2.660
H 0.873 -0.962 3.341
H 2.281 0.500 -3.604
H -3.381 -1.740 -1.657
C -2.756 -1.817 -0.761
H 0.285 0.508 -2.992
H -0.678 1.262 -1.752
O -0.189 -2.038 -1.954
H -4.043 -0.640 0.496
C 0.849 -0.057 2.735
C -0.062 0.396 -1.970
O -1.766 -0.793 -0.798
C -0.585 1.881 2.040
C 1.053 -0.423 1.268
C 2.404 -0.434 -3.056
C -0.267 1.588 0.582
O 3.187 -0.526 -0.825
C -0.942 -0.860 -1.928
H 0.445 -1.986 -1.229
F 0.262 2.876 2.548
N 1.096 0.349 -1.089
H -1.561 -0.896 -2.831
H -1.116 1.006 0.229
H -1.589 2.304 2.093
H 3.165 1.223 0.501
H 2.188 2.565 -0.115
H -4.357 -2.379 0.546
C -0.480 0.660 2.927
H 1.992 -0.953 1.128